## Torsional profiles (computed, isolated molecules, the rest relaxed at each angle, atoms numbered as in the SMILES, hydrogens last, from a machine-learned potential, ±0.4 kJ/mol)

### c1coc([C@@H]2CCO2)c1

O3-C4-C5-C6 angle (degrees),torsional energy (kJ/mol)
0,8
15,4
30,1
45,0
60,3
75,8
90,14
105,18
120,19
135,16
150,11
165,7
180,5
195,5
210,5
225,5
240,5
255,4
270,3
285,4
300,5
315,9
330,11
345,11

### C[S@@](=O)c1c[nH]c(=O)nc1N

C1-S2-C4-C5 angle (degrees),torsional energy (kJ/mol)
0,22
15,19
30,18
45,20
60,19
75,12
90,4
105,0
120,1
135,9
150,23
165,45
180,53
195,51
210,42
225,24
240,16
255,13
270,15
285,20
300,25
315,28
330,31
345,28

### C/N=C(/C#N)Cc1ccccc1

N2-C3-C6-C7 angle (degrees),torsional energy (kJ/mol)
0,14
15,12
30,9
45,4
60,1
75,1
90,0
105,1
120,2
135,3
150,4
165,4
180,4
195,4
210,4
225,3
240,2
255,1
270,0
285,1
300,1
315,4
330,9
345,12

### Cc1ccc(-c2ccc(Cl)cc2)[nH]1

C4-C5-C6-C7 angle (degrees),torsional energy (kJ/mol)
0,1
15,0
30,0
45,2
60,6
75,11
90,13
105,11
120,6
135,2
150,0
165,0
180,1
195,0
210,0
225,2
240,6
255,11
270,13
285,11
300,6
315,2
330,0
345,0

### C[Si](C)(C)c1cccc(-c2cccs2)c1

C8-C9-C10-C11 angle (degrees),torsional energy (kJ/mol)
0,1
15,1
30,0
45,1
60,5
75,8
90,10
105,8
120,5
135,2
150,0
165,1
180,2
195,1
210,0
225,2
240,5
255,8
270,10
285,8
300,5
315,1
330,0
345,1